## Geometry and vibrations, computed (gas phase, Å, at the energy minimum)

### c1ccc2c(c1)nnc1cnccc12, C11H7N3

Harmonic vibrations (cm^-1): 93, 109, 228, 232, 246, 404, 423, 434, 458, 501, 504, 552, 566, 627, 643, 734, 740, 757, 781, 818, 842, 846, 892, 925, 961, 982, 1000, 1010, 1032, 1050, 1058, 1111, 1148, 1187, 1207, 1249, 1264, 1307, 1324, 1364, 1387, 1391, 1440, 1488, 1499, 1552, 1588, 1627, 1646, 1661, 3182, 3185, 3189, 3199, 3206, 3211, 3217
Zero-point energy: 99.0 kcal/mol
Entropy at 298.15 K (vibrations below 60 cm^-1 counted as 60): 395.1 J/(mol K)
Rotational constants (GHz): 1.707, 0.564, 0.424

21
c1ccc2c(c1)nnc1cnccc12
C -1.3493 1.5130 2.6073
C 0.0145 1.7575 2.3627
C 0.6543 1.1662 1.2963
C -0.0567 0.3074 0.4381
C -1.4179 0.0669 0.6861
C -2.0598 0.6769 1.7787
N -2.2104 -0.7635 -0.1012
N -1.7102 -1.3583 -1.1142
C -0.3728 -1.1759 -1.4295
C 0.1096 -1.8645 -2.5605
N 1.3554 -1.7882 -2.9795
C 2.1949 -0.9990 -2.2676
C 1.8298 -0.2838 -1.1507
C 0.5003 -0.3633 -0.7003
H -1.8352 1.9853 3.4486
H 0.5647 2.4165 3.0191
H 1.7021 1.3615 1.1188
H -3.1076 0.4655 1.9348
H -0.5788 -2.4897 -3.1151
H 3.2118 -0.9541 -2.6334
H 2.5614 0.3236 -0.6384

### c1ccc2c(c1)nnn2CN[C@H]1CO[C@H]2CCCCC[C@H]2C1, C17H24N4O

Harmonic vibrations (cm^-1): 24, 33, 45, 70, 93, 129, 145, 166, 205, 233, 248, 258, 278, 286, 308, 349, 358, 380, 411, 426, 434, 461, 475, 487, 503, 524, 531, 568, 583, 630, 645, 671, 681, 752, 762, 774, 781, 798, 814, 844, 859, 866, 872, 919, 926, 938, 954, 959, 979, 979, 994, 1002, 1005, 1019, 1027, 1048, 1079, 1092, 1113, 1124, 1126, 1128, 1148, 1148, 1170, 1170, 1182, 1210, 1219, 1228, 1246, 1249, 1269, 1287, 1296, 1308, 1311, 1314, 1325, 1341, 1346, 1355, 1364, 1376, 1378, 1386, 1391, 1400, 1402, 1405, 1410, 1413, 1421, 1428, 1433, 1484, 1487, 1488, 1491, 1494, 1499, 1503, 1508, 1512, 1526, 1531, 1634, 1664, 3012, 3015, 3016, 3017, 3022, 3024, 3025, 3032, 3036, 3057, 3061, 3066, 3070, 3074, 3076, 3081, 3083, 3086, 3148, 3186, 3197, 3207, 3218, 3554
Zero-point energy: 252.6 kcal/mol
Entropy at 298.15 K (vibrations below 60 cm^-1 counted as 60): 567.2 J/(mol K)
Rotational constants (GHz): 0.551, 0.181, 0.163

46
c1ccc2c(c1)nnn2CN[C@H]1CO[C@H]2CCCCC[C@H]2C1
C -2.3147 1.3096 -4.6327
C -1.5172 0.2094 -5.0245
C -1.1516 -0.7815 -4.1361
C -1.6144 -0.6330 -2.8223
C -2.3995 0.4524 -2.4238
C -2.7672 1.4486 -3.3377
N -2.6815 0.3189 -1.0839
N -2.1161 -0.7663 -0.6639
N -1.4732 -1.3710 -1.6909
C -0.6194 -2.5364 -1.4478
N 0.7922 -2.3133 -1.4969
C 1.4104 -1.3540 -0.5807
C 1.2280 0.1139 -0.9618
O 1.9997 0.9266 -0.1013
C 1.5646 0.8751 1.2605
C 0.2112 1.5599 1.4669
C 0.1721 2.3418 2.7792
C 0.1629 1.4978 4.0502
C 1.2703 0.4494 4.1691
C 1.0878 -0.7281 3.2081
C 1.6478 -0.5595 1.7910
C 0.9409 -1.5378 0.8508
H -2.5703 2.0545 -5.3721
H -1.1873 0.1452 -6.0516
H -0.5466 -1.6216 -4.4464
H -3.3767 2.2854 -3.0304
H -0.9189 -2.9011 -0.4694
H -0.8720 -3.2874 -2.1945
H 1.1093 -2.1604 -2.4434
H 2.4855 -1.5501 -0.6176
H 1.5948 0.3014 -1.9719
H 0.1731 0.4043 -0.9203
H 2.3172 1.4746 1.7747
H -0.6195 0.8505 1.4186
H 0.0749 2.2596 0.6403
H -0.7136 2.9799 2.7860
H 1.0360 3.0131 2.8008
H 0.2166 2.1723 4.9076
H -0.7980 0.9798 4.1261
H 1.2551 0.0631 5.1895
H 2.2528 0.9112 4.0347
H 1.5423 -1.6251 3.6338
H 0.0161 -0.9393 3.1405
H 2.7130 -0.8116 1.8023
H 1.1192 -2.5640 1.1821
H -0.1360 -1.3570 0.9089

### c1ccc2c(c1)nnn2CN[C@H]1CO[C@@H]2CCCCC[C@@H]2C1, C17H24N4O

Harmonic vibrations (cm^-1): 14, 30, 37, 68, 97, 101, 135, 150, 225, 228, 239, 269, 277, 295, 305, 318, 365, 371, 403, 430, 433, 462, 479, 496, 512, 544, 546, 582, 585, 636, 678, 692, 738, 752, 754, 779, 792, 798, 813, 839, 857, 859, 888, 912, 924, 928, 959, 965, 971, 984, 993, 994, 1020, 1026, 1040, 1054, 1078, 1096, 1118, 1127, 1130, 1140, 1147, 1152, 1168, 1171, 1191, 1199, 1207, 1225, 1241, 1254, 1270, 1282, 1292, 1301, 1307, 1315, 1316, 1340, 1346, 1354, 1358, 1364, 1381, 1385, 1388, 1398, 1400, 1405, 1408, 1412, 1421, 1430, 1433, 1487, 1488, 1491, 1494, 1494, 1497, 1503, 1508, 1512, 1520, 1530, 1634, 1663, 2954, 2977, 2990, 3012, 3015, 3017, 3024, 3027, 3034, 3040, 3062, 3066, 3071, 3074, 3076, 3084, 3088, 3088, 3149, 3186, 3197, 3206, 3218, 3514
Zero-point energy: 252.4 kcal/mol
Entropy at 298.15 K (vibrations below 60 cm^-1 counted as 60): 570.2 J/(mol K)
Rotational constants (GHz): 0.540, 0.158, 0.145

46
c1ccc2c(c1)nnn2CN[C@H]1CO[C@@H]2CCCCC[C@@H]2C1
C 3.6617 -2.2980 -3.5692
C 4.3854 -1.2421 -2.9691
C 3.7676 -0.0867 -2.5341
C 2.3810 -0.0216 -2.7204
C 1.6556 -1.0610 -3.3094
C 2.2963 -2.2260 -3.7493
N 0.3284 -0.7007 -3.3486
N 0.2182 0.4748 -2.8229
N 1.4418 0.9223 -2.4476
C 1.5670 2.1565 -1.6782
N 1.7652 1.9702 -0.2676
C 0.7943 1.0970 0.3898
C 1.1789 0.9748 1.8549
O 0.2877 0.1248 2.5389
C -1.0521 0.6197 2.5431
C -1.8278 -0.3499 3.4272
C -3.3307 -0.4581 3.1661
C -3.6808 -1.4425 2.0490
C -3.3276 -1.0030 0.6315
C -1.8826 -0.5529 0.4281
C -1.5841 0.7839 1.1196
C -0.6149 1.6604 0.3192
H 4.1985 -3.1782 -3.8915
H 5.4548 -1.3445 -2.8509
H 4.3312 0.7181 -2.0840
H 1.7356 -3.0266 -4.2081
H 0.6474 2.7030 -1.8671
H 2.4050 2.7225 -2.0804
H 2.7007 1.6226 -0.0955
H 0.7978 0.0881 -0.0448
H 2.1712 0.5353 1.9667
H 1.1871 1.9757 2.3054
H -1.0418 1.6176 3.0062
H -1.6442 -0.0717 4.4655
H -1.3763 -1.3349 3.2920
H -3.8072 -0.8103 4.0825
H -3.7639 0.5250 2.9604
H -4.7513 -1.6566 2.0854
H -3.1708 -2.3861 2.2653
H -3.9858 -0.1804 0.3345
H -3.5452 -1.8294 -0.0480
H -1.1916 -1.3220 0.7839
H -1.6997 -0.4472 -0.6437
H -2.5237 1.3393 1.1924
H -0.5921 2.6733 0.7341
H -0.9643 1.7254 -0.7118